**Bond dissociation enthalpies of C=C(CC(=O)C1CC1(C#N)[N+](=O)[O-])n1cnnn1, calculated (isolated molecules, 298.15 K, some bonds left out, from a machine-learned potential, ±0.7 kcal/mol)**

bond: radicals formed; bond dissociation enthalpy (kcal/mol)
C-C: C=C(CC(=O)C1C[C]1[N+](=O)[O-])n1cnnn1 + [C]#N; 122.4
C-H: C=C(CC(=O)C1CC1(C#N)[N+](=O)[O-])n1[c]nnn1 + hydrogen atom, [H]; 121.6
C-H: [CH]=C(CC(=O)C1CC1(C#N)[N+](=O)[O-])n1cnnn1 + hydrogen atom, [H]; 115.2
C-H: C=C(CC(=O)C1[CH]C1(C#N)[N+](=O)[O-])n1cnnn1 + hydrogen atom, [H]; 112.2
C-N: C=[C]CC(=O)C1CC1(C#N)[N+](=O)[O-] + C1=NN=N[N]1; 109.9
C-H: C=C(CC(=O)[C]1CC1(C#N)[N+](=O)[O-])n1cnnn1 + hydrogen atom, [H]; 105.7
C-C: C=[C]n1cnnn1 + [CH2]C(=O)C1CC1(C#N)[N+](=O)[O-]; 97.8
C-C: C=C(C[C]=O)n1cnnn1 + N#CC1([N+](=O)[O-])[CH]C1; 94.8
C-H: C=C([CH]C(=O)C1CC1(C#N)[N+](=O)[O-])n1cnnn1 + hydrogen atom, [H]; 88.1
C-C: [CH2]C(=C)n1cnnn1 + N#CC1([N+](=O)[O-])CC1[C]=O; 74.9